Distorted molecules, calculated positions (Å) and forces (eV/Å, ±0.009). Atoms in the order of the SMILES, hydrogens last

C=C/C=C(/OC(C)=O)C(=O)c1ccc(C#N)cc1

Energy above the relaxed shape: 2.900 eV

atom	x (Å)	y (Å)	z (Å)	Fx (eV/Å)	Fy (eV/Å)	Fz (eV/Å)
C1	3.498	-2.568	-2.633	4.849	-1.440	-5.746
C2	2.729	-2.197	-1.751	-6.335	5.756	7.064
C3	2.228	-0.669	-1.686	2.272	-5.526	-1.479
C4	1.399	-0.195	-0.824	-1.682	0.905	2.437
O5	0.996	1.109	-1.034	-0.602	1.137	1.506
C6	0.990	1.938	0.099	1.599	-0.505	1.013
C7	0.417	3.272	-0.295	0.331	-1.505	-3.649
O8	1.472	1.607	1.191	-1.504	0.689	-2.902
C9	0.791	-0.905	0.366	0.054	-1.707	1.489
O10	1.373	-1.797	1.007	-0.553	1.645	-1.476
C11	-0.644	-0.594	0.805	2.225	0.178	0.275
C12	-1.563	-0.151	-0.069	-3.550	0.870	-5.339
C13	-2.923	0.096	0.181	3.277	-0.561	3.926
C14	-3.168	0.007	1.595	-2.851	0.388	-2.244
C15	-4.506	0.247	1.947	-7.966	1.903	3.561
N16	-5.638	0.491	2.397	6.372	-1.424	-2.760
C17	-2.350	-0.378	2.586	5.911	-0.910	-3.689
C18	-0.975	-0.679	2.126	-3.391	0.651	0.713
H19	3.875	-3.567	-2.558	0.384	-0.326	-0.628
H20	3.828	-1.845	-3.427	-0.161	-1.149	0.699
H21	2.366	-2.722	-0.855	0.432	-0.275	-0.772
H22	2.563	-0.133	-2.517	0.373	1.208	-0.943
H23	-0.623	3.184	-0.558	-0.500	-0.212	0.168
H24	0.567	4.022	0.347	0.368	2.268	3.159
H25	0.870	3.721	-1.236	-0.194	-1.242	0.789
H26	-1.439	-0.069	-1.182	1.055	-0.180	1.129
H27	-3.654	0.452	-0.488	-0.508	0.119	-0.708
H28	-2.546	-0.481	3.569	-1.095	-0.106	2.896
H29	-0.241	-0.949	2.794	1.390	-0.645	1.511

Bond to hydrogen, length, relaxed length, force on H away from its neighbour:
C1–H19 1.070 1.079 0.395
C1–H20 1.123 1.082 -1.281
C2–H21 1.100 1.079 -0.640
C3–H22 1.044 1.085 1.490
C7–H23 1.076 1.090 0.459
C7–H24 0.999 1.084 3.790
C7–H25 1.137 1.088 -1.221
C12–H26 1.123 1.080 -1.016
C13–H27 1.053 1.080 0.843
C17–H28 1.008 1.080 3.049
C18–H29 1.029 1.081 2.143

CS[C@@H]1C[C@H]1C(F)F

Energy above the relaxed shape: 0.139 eV

atom	x (Å)	y (Å)	z (Å)	Fx (eV/Å)	Fy (eV/Å)	Fz (eV/Å)
C1	0.905	2.176	0.980	-0.792	0.640	-0.508
S2	1.774	0.634	0.928	0.812	-0.392	0.048
C3	0.442	-0.471	0.627	0.336	0.210	-0.702
C4	0.697	-1.654	-0.259	0.607	-1.166	0.173
C5	-0.117	-0.546	-0.777	-0.501	0.741	-0.052
C6	-1.600	-0.679	-0.932	0.640	-0.957	-2.011
F7	-2.208	0.499	-0.792	-0.389	1.024	0.132
F8	-2.076	-1.487	0.018	-0.532	-0.679	0.617
H9	1.642	2.975	1.127	-0.201	-0.225	-0.146
H10	0.336	2.333	0.030	0.501	0.005	0.773
H11	0.209	2.189	1.820	0.025	0.071	-0.110
H12	-0.240	-0.589	1.434	-0.474	-0.217	0.399
H13	1.698	-1.778	-0.689	-0.509	0.079	0.304
H14	0.187	-2.581	0.013	0.215	0.331	-0.087
H15	0.359	0.089	-1.506	-0.058	0.145	-0.077
H16	-1.897	-1.091	-1.952	0.319	0.390	1.247

Bond to hydrogen, length, relaxed length, force on H away from its neighbour:
C1–H9 1.097 1.087 -0.319
C1–H10 1.118 1.088 -0.911
C1–H11 1.091 1.087 -0.100
C3–H12 1.063 1.082 0.631
C4–H13 1.096 1.079 -0.593
C4–H14 1.092 1.079 -0.403
C5–H15 1.078 1.081 0.112
C6–H16 1.139 1.089 -1.340

CN(C)CC(=O)/C=C/[S@@](C)=O

Energy above the relaxed shape: 0.987 eV

atom	x (Å)	y (Å)	z (Å)	Fx (eV/Å)	Fy (eV/Å)	Fz (eV/Å)
C1	-2.226	-2.395	0.800	-0.108	0.008	0.067
N2	-1.507	-1.135	0.768	0.135	0.414	0.074
C3	-2.251	-0.106	1.475	1.790	2.955	-0.289
C4	-0.184	-1.282	1.336	0.059	-0.015	0.036
C5	0.693	-0.075	1.070	0.023	0.059	0.072
O6	1.437	0.365	1.923	-0.036	-0.051	-0.066
C7	0.624	0.510	-0.298	0.021	0.017	-0.019
C8	1.372	1.568	-0.610	-0.023	-0.022	-0.006
S9	1.247	2.297	-2.217	-0.003	-0.002	-0.001
C10	2.973	2.033	-2.657	0.009	-0.014	0.004
O11	0.437	1.394	-3.062	0.007	0.000	0.002
H12	-2.368	-2.770	1.825	0.002	0.002	-0.029
H13	-3.205	-2.264	0.344	-0.013	-0.010	-0.007
H14	-1.678	-3.145	0.231	0.011	0.024	-0.002
H15	-3.225	0.025	1.005	0.145	0.239	-0.041
H16	-1.561	1.129	1.411	-2.206	-3.882	0.220
H17	-2.404	-0.360	2.535	0.202	0.275	0.000
H18	0.306	-2.136	0.858	-0.002	-0.018	-0.003
H19	-0.189	-1.460	2.421	-0.008	0.006	-0.022
H20	-0.039	0.070	-1.031	-0.006	-0.002	0.002
H21	2.019	2.056	0.110	0.013	0.002	0.012
H22	3.102	2.429	-3.660	-0.002	0.002	0.001
H23	3.173	0.964	-2.636	-0.006	0.014	-0.003
H24	3.610	2.569	-1.955	-0.003	-0.002	-0.002

Bond to hydrogen, length, relaxed length, force on H away from its neighbour:
C1–H12 1.101 1.101 -0.028
C1–H13 1.088 1.088 0.013
C1–H14 1.089 1.089 -0.010
C3–H15 1.089 1.089 -0.083
C3–H16 1.416 1.089 -4.470
C3–H17 1.101 1.101 -0.092
C4–H18 1.094 1.094 0.014
C4–H19 1.100 1.100 -0.023
C7–H20 1.082 1.082 0.003
C8–H21 1.084 1.084 0.017
C10–H22 1.086 1.086 0.000
C10–H23 1.088 1.088 -0.015
C10–H24 1.089 1.089 -0.004